Bond lengths and angles, computed (gas phase, atoms numbered as in the SMILES, hydrogens last)

**C#CN1CC[C@@H]2[C@H](NO)CCC[C@H]21**

| bond | length (Å) |
| --- | --- |
| C1#C2 | 1.210 |
| C2-N3 | 1.336 |
| N3-C4 | 1.474 |
| C4-C5 | 1.531 |
| C5-C6 | 1.524 |
| C6-C7 | 1.521 |
| C7-N8 | 1.464 |
| N8-O9 | 1.440 |
| C7-C10 | 1.531 |
| C10-C11 | 1.530 |
| C11-C12 | 1.532 |
| C12-C13 | 1.512 |
| C13-N3 | 1.474 |
| C13-C6 | 1.523 |
| C1-H14 | 1.060 |
| C4-H15 | 1.093 |
| C4-H16 | 1.089 |
| C5-H17 | 1.092 |
| C5-H18 | 1.088 |
| C6-H19 | 1.097 |
| C7-H20 | 1.096 |
| N8-H21 | 1.014 |
| O9-H22 | 0.959 |
| C10-H23 | 1.090 |
| C10-H24 | 1.093 |
| C11-H25 | 1.090 |
| C11-H26 | 1.092 |
| C12-H27 | 1.093 |
| C12-H28 | 1.090 |
| C13-H29 | 1.094 |

| angle | value (degrees) |
| --- | --- |
| C1-C2-N3 | 178.7 |
| C2-N3-C4 | 118.7 |
| C2-N3-C13 | 121.2 |
| C4-N3-C13 | 110.4 |
| N3-C4-C5 | 103.8 |
| C4-C5-C6 | 101.2 |
| C5-C6-C7 | 122.0 |
| C5-C6-C13 | 102.1 |
| C7-C6-C13 | 112.1 |
| C6-C7-N8 | 109.9 |
| C6-C7-C10 | 107.8 |
| N8-C7-C10 | 110.5 |
| C7-N8-O9 | 107.0 |
| C7-C10-C11 | 113.3 |

**CC(C)[C@H]1C[C@@H](Oc2[nH]ccc2N(C)C)CN[C@@H](OC(F)F)O1**

| bond | length (Å) |
| --- | --- |
| C1-C2 | 1.525 |
| C2-C3 | 1.525 |
| C2-C4 | 1.526 |
| C4-C5 | 1.522 |
| C5-C6 | 1.517 |
| C6-O7 | 1.443 |
| O7-C8 | 1.357 |
| C8:N9 | 1.368 |
| N9:C10 | 1.369 |
| C10:C11 | 1.374 |
| C11:C12 | 1.429 |
| C12-N13 | 1.414 |
| N13-C14 | 1.457 |
| N13-C15 | 1.449 |
| C6-C16 | 1.522 |
| C16-N17 | 1.460 |
| N17-C18 | 1.412 |
| C18-O19 | 1.432 |
| O19-C20 | 1.360 |
| C20-F21 | 1.361 |
| C20-F22 | 1.338 |
| C18-O23 | 1.390 |
| O23-C4 | 1.438 |
| C12:C8 | 1.378 |
| C1-H24 | 1.088 |
| C1-H25 | 1.089 |
| C1-H26 | 1.092 |
| C2-H27 | 1.094 |
| C3-H28 | 1.088 |
| C3-H29 | 1.092 |
| C3-H30 | 1.089 |
| C4-H31 | 1.095 |
| C5-H32 | 1.093 |
| C5-H33 | 1.089 |
| C6-H34 | 1.093 |
| N9-H35 | 1.002 |
| C10-H36 | 1.074 |
| C11-H37 | 1.076 |
| C14-H38 | 1.098 |
| C14-H39 | 1.088 |
| C14-H40 | 1.090 |
| C15-H41 | 1.088 |
| C15-H42 | 1.088 |
| C15-H43 | 1.100 |
| C16-H44 | 1.089 |
| C16-H45 | 1.093 |
| N17-H46 | 1.008 |
| C18-H47 | 1.094 |
| C20-H48 | 1.086 |

| angle | value (degrees) |
| --- | --- |
| C1-C2-C3 | 109.9 |
| C1-C2-C4 | 110.2 |
| C3-C2-C4 | 111.8 |
| C2-C4-C5 | 113.9 |
| C2-C4-O23 | 106.6 |
| C5-C4-O23 | 107.6 |
| C4-C5-C6 | 114.3 |
| C5-C6-O7 | 105.3 |
| C5-C6-C16 | 114.9 |
| O7-C6-C16 | 109.8 |
| C6-O7-C8 | 113.2 |
| O7-C8-N9 | 119.7 |
| O7-C8-C12 | 131.7 |
| N9-C8-C12 | 108.6 |

**CN([C@H]1C[C@H]1C=O)[C@]1(NO)CSC[C@H]1COC#N**

| bond | length (Å) |
| --- | --- |
| C1-N2 | 1.462 |
| N2-C3 | 1.441 |
| C3-C4 | 1.486 |
| C4-C5 | 1.512 |
| C5-C6 | 1.476 |
| C6=O7 | 1.210 |
| N2-C8 | 1.471 |
| C8-N9 | 1.466 |
| N9-O10 | 1.436 |
| C8-C11 | 1.530 |
| C11-S12 | 1.819 |
| S12-C13 | 1.822 |
| C13-C14 | 1.523 |
| C14-C15 | 1.520 |
| C15-O16 | 1.465 |
| O16-C17 | 1.289 |
| C17#N18 | 1.161 |
| C5-C3 | 1.522 |
| C14-C8 | 1.549 |
| C1-H19 | 1.088 |
| C1-H20 | 1.088 |
| C1-H21 | 1.097 |
| C3-H22 | 1.085 |
| C4-H23 | 1.079 |
| C4-H24 | 1.081 |
| C5-H25 | 1.080 |
| C6-H26 | 1.104 |
| N9-H27 | 1.017 |
| O10-H28 | 0.960 |
| C11-H29 | 1.088 |
| C11-H30 | 1.084 |
| C13-H31 | 1.086 |
| C13-H32 | 1.088 |
| C14-H33 | 1.092 |
| C15-H34 | 1.086 |
| C15-H35 | 1.086 |

| angle | value (degrees) |
| --- | --- |
| C1-N2-C3 | 109.0 |
| C1-N2-C8 | 113.0 |
| C3-N2-C8 | 117.8 |
| N2-C3-C4 | 120.6 |
| N2-C3-C5 | 117.0 |
| C4-C3-C5 | 60.3 |
| C3-C4-C5 | 61.0 |
| C4-C5-C6 | 116.7 |
| C4-C5-C3 | 58.7 |
| C6-C5-C3 | 119.4 |
| C5-C6-O7 | 123.7 |
| N2-C8-N9 | 115.6 |
| N2-C8-C11 | 112.1 |
| N2-C8-C14 | 107.6 |

**CN([C@H]1C[C@H]1C=O)[C@@]1(NO)CSC[C@@H]1COC#N**

| bond | length (Å) |
| --- | --- |
| C1-N2 | 1.459 |
| N2-C3 | 1.434 |
| C3-C4 | 1.486 |
| C4-C5 | 1.506 |
| C5-C6 | 1.482 |
| C6=O7 | 1.213 |
| N2-C8 | 1.475 |
| C8-N9 | 1.461 |
| N9-O10 | 1.418 |
| C8-C11 | 1.535 |
| C11-S12 | 1.804 |
| S12-C13 | 1.824 |
| C13-C14 | 1.538 |
| C14-C15 | 1.519 |
| C15-O16 | 1.473 |
| O16-C17 | 1.286 |
| C17#N18 | 1.162 |
| C5-C3 | 1.534 |
| C14-C8 | 1.541 |
| C1-H19 | 1.089 |
| C1-H20 | 1.086 |
| C1-H21 | 1.096 |
| C3-H22 | 1.086 |
| C4-H23 | 1.078 |
| C4-H24 | 1.081 |
| C5-H25 | 1.081 |
| C6-H26 | 1.101 |
| N9-H27 | 1.016 |
| O10-H28 | 0.974 |
| C11-H29 | 1.089 |
| C11-H30 | 1.087 |
| C13-H31 | 1.088 |
| C13-H32 | 1.087 |
| C14-H33 | 1.087 |
| C15-H34 | 1.084 |
| C15-H35 | 1.085 |

| angle | value (degrees) |
| --- | --- |
| C1-N2-C3 | 110.6 |
| C1-N2-C8 | 113.9 |
| C3-N2-C8 | 119.5 |
| N2-C3-C4 | 118.2 |
| N2-C3-C5 | 121.4 |
| C4-C3-C5 | 59.8 |
| C3-C4-C5 | 61.7 |
| C4-C5-C6 | 117.2 |
| C4-C5-C3 | 58.5 |
| C6-C5-C3 | 120.0 |
| C5-C6-O7 | 123.8 |
| N2-C8-N9 | 109.4 |
| N2-C8-C11 | 115.3 |
| N2-C8-C14 | 111.1 |

**CN(C)[C@H](C=O)/C=C/OC(F)(F)F**

| bond | length (Å) |
| --- | --- |
| C1-N2 | 1.455 |
| N2-C3 | 1.456 |
| N2-C4 | 1.456 |
| C4-C5 | 1.522 |
| C5=O6 | 1.204 |
| C4-C7 | 1.498 |
| C7=C8 | 1.326 |
| C8-O9 | 1.384 |
| O9-C10 | 1.348 |
| C10-F11 | 1.333 |
| C10-F12 | 1.334 |
| C10-F13 | 1.316 |
| C1-H14 | 1.088 |
| C1-H15 | 1.087 |
| C1-H16 | 1.100 |
| C3-H17 | 1.100 |
| C3-H18 | 1.088 |
| C3-H19 | 1.089 |
| C4-H20 | 1.101 |
| C5-H21 | 1.105 |
| C7-H22 | 1.083 |
| C8-H23 | 1.080 |

| angle | value (degrees) |
| --- | --- |
| C1-N2-C3 | 109.5 |
| C1-N2-C4 | 111.6 |
| C3-N2-C4 | 110.0 |
| N2-C4-C5 | 108.7 |
| N2-C4-C7 | 111.3 |
| C5-C4-C7 | 106.7 |
| C4-C5-O6 | 123.9 |
| C4-C7-C8 | 121.9 |
| C7-C8-O9 | 119.6 |
| C8-O9-C10 | 115.6 |
| O9-C10-F11 | 112.2 |
| O9-C10-F12 | 112.1 |
| O9-C10-F13 | 107.9 |
| F11-C10-F12 | 106.9 |

**CO[C@]12CC[C@H](NC(C)=O)CC[C@]13CCCC[C@H]3N2**

| bond | length (Å) |
| --- | --- |
| C1-O2 | 1.412 |
| O2-C3 | 1.422 |
| C3-C4 | 1.516 |
| C4-C5 | 1.528 |
| C5-C6 | 1.524 |
| C6-N7 | 1.456 |
| N7-C8 | 1.358 |
| C8-C9 | 1.510 |
| C8=O10 | 1.220 |
| C6-C11 | 1.529 |
| C11-C12 | 1.531 |
| C12-C13 | 1.534 |
| C13-C14 | 1.520 |
| C14-C15 | 1.547 |
| C15-C16 | 1.548 |
| C16-C17 | 1.548 |
| C17-C18 | 1.503 |
| C18-N19 | 1.480 |
| C13-C3 | 1.561 |
| N19-C3 | 1.492 |
| C18-C13 | 1.535 |
| C1-H20 | 1.087 |
| C1-H21 | 1.092 |
| C1-H22 | 1.093 |
| C4-H23 | 1.090 |
| C4-H24 | 1.089 |
| C5-H25 | 1.096 |
| C5-H26 | 1.091 |
| C6-H27 | 1.092 |
| N7-H28 | 1.004 |
| C9-H29 | 1.088 |
| C9-H30 | 1.087 |
| C9-H31 | 1.088 |
| C11-H32 | 1.091 |
| C11-H33 | 1.093 |
| C12-H34 | 1.089 |
| C12-H35 | 1.091 |
| C14-H36 | 1.091 |
| C14-H37 | 1.090 |
| C15-H38 | 1.091 |
| C15-H39 | 1.091 |
| C16-H40 | 1.091 |
| C16-H41 | 1.093 |
| C17-H42 | 1.091 |
| C17-H43 | 1.090 |
| C18-H44 | 1.096 |
| N19-H45 | 1.014 |

| angle | value (degrees) |
| --- | --- |
| C1-O2-C3 | 116.0 |
| O2-C3-C4 | 111.8 |
| O2-C3-C13 | 106.6 |
| O2-C3-N19 | 114.3 |
| C4-C3-C13 | 120.6 |
| C4-C3-N19 | 114.0 |
| C13-C3-N19 | 87.4 |
| C3-C4-C5 | 113.4 |
| C4-C5-C6 | 111.6 |
| C5-C6-N7 | 109.1 |
| C5-C6-C11 | 115.2 |
| N7-C6-C11 | 109.7 |
| C6-N7-C8 | 122.1 |
| N7-C8-C9 | 115.7 |